Distorted molecules, computed positions (Å) and forces (kJ/mol/Å, ±0.9). Atoms in the order of the SMILES, hydrogens last

**Nc1ccc(C[C@@H](C=O)c2ccncc2)cc1**

Energy above the relaxed shape: 52.7 kJ/mol

atom x y z Fx Fy Fz
N1 -2.284 3.351 2.158 1.4 1.9 -2.2
C2 -1.240 2.533 1.721 -25.9 -2.7 16.8
C3 -1.244 1.164 1.995 -256.3 -142.2 194.2
C4 -0.235 0.344 1.509 -16.4 -13.5 12.7
C5 0.805 0.856 0.734 -0.2 6.8 -1.2
C6 1.867 -0.037 0.154 0.9 2.2 -1.0
C7 1.488 -0.541 -1.245 -0.7 0.1 0.8
C8 2.626 -1.285 -1.908 2.4 -0.7 0.4
O9 3.695 -1.497 -1.390 -2.1 0.2 -0.9
C10 0.265 -1.424 -1.219 0.2 0.5 -0.6
C11 -0.987 -0.955 -1.599 -0.6 4.6 -1.3
C12 -2.086 -1.801 -1.500 2.6 -1.2 0.9
N13 -2.017 -3.060 -1.063 -2.2 0.0 -0.4
C14 -0.811 -3.505 -0.704 1.7 -1.4 0.8
C15 0.345 -2.737 -0.760 0.7 -0.9 0.6
C16 0.801 2.224 0.465 0.7 -0.9 0.3
C17 -0.201 3.055 0.948 4.9 -3.1 -2.6
H18 -2.032 4.320 2.263 0.5 1.4 0.0
H19 -2.759 3.009 2.977 0.7 -2.5 0.1
H20 -2.202 0.657 2.711 292.8 157.9 -219.4
H21 -0.261 -0.714 1.734 0.9 0.0 -0.2
H22 2.815 0.497 0.080 -1.8 -0.6 0.6
H23 2.042 -0.896 0.801 -0.1 -1.8 0.8
H24 1.265 0.318 -1.888 0.2 -0.1 -0.1
H25 2.414 -1.647 -2.930 0.0 0.5 0.4
H26 -1.113 0.062 -1.948 0.4 -3.2 0.6
H27 -3.069 -1.449 -1.784 -2.1 1.0 -0.6
H28 -0.767 -4.528 -0.353 -0.2 0.3 -0.1
H29 1.291 -3.161 -0.445 -0.6 0.1 -0.2
H30 1.601 2.653 -0.125 0.1 0.1 -0.3
H31 -0.178 4.115 0.728 -2.1 -2.8 1.3

**CN(C)CC(=C=O)c1ccncc1**

Energy above the relaxed shape: 198.3 kJ/mol

atom x y z Fx Fy Fz
C1 -2.285 -1.693 -1.228 315.6 -73.0 -276.6
N2 -1.083 -1.302 -0.500 64.2 -115.9 -22.0
C3 -0.404 -2.526 -0.096 -63.3 96.0 408.8
C4 -0.104 -0.518 -1.330 -502.8 -25.7 27.5
C5 0.966 0.045 -0.627 128.1 217.9 215.1
C6 2.154 -0.410 -0.850 -38.4 17.3 -41.6
O7 3.179 -0.760 -1.181 266.6 -104.1 -42.3
C8 0.896 1.149 0.320 -472.8 81.1 218.4
C9 1.853 1.857 0.970 572.7 -383.0 -456.6
C10 1.701 2.801 1.854 -192.2 142.4 140.5
N11 0.509 3.167 2.232 -201.1 198.7 189.0
C12 -0.605 2.588 1.774 271.9 -98.6 -131.8
C13 -0.402 1.548 0.853 -240.6 -151.3 -175.2
H14 -2.031 -2.360 -2.182 -44.3 131.8 142.7
H15 -2.920 -2.264 -0.671 -131.7 -153.5 184.8
H16 -2.814 -0.848 -1.501 -94.4 170.6 -91.7
H17 -1.089 -3.132 0.571 59.6 63.5 -72.2
H18 0.426 -2.200 0.592 -49.2 -59.2 -75.9
H19 -0.045 -3.181 -0.827 59.3 -77.4 -171.5
H20 0.180 -1.089 -2.132 112.5 -169.7 -198.0
H21 -0.755 0.212 -1.784 2.7 85.7 -11.5
H22 2.924 1.602 0.584 -144.4 61.4 97.5
H23 2.485 3.329 2.264 162.3 84.6 74.0
H24 -1.555 2.990 2.073 -17.6 -20.3 10.6
H25 -1.356 1.011 0.469 177.1 80.5 58.1

**COC(=O)/C=N\C[C@@H]1CO1**

Energy above the relaxed shape: 28.6 kJ/mol

atom x y z Fx Fy Fz
C1 3.124 0.084 -0.445 -99.1 96.7 262.3
O2 1.868 0.664 -0.869 56.5 30.3 -38.9
C3 0.862 -0.190 -1.041 18.8 18.6 43.7
O4 0.960 -1.370 -0.851 -14.0 -49.9 -17.7
C5 -0.367 0.572 -1.468 102.5 -1.1 -12.0
N6 -1.558 0.316 -1.180 -140.0 -63.1 75.3
C7 -1.869 -0.814 -0.276 261.4 -52.5 -30.6
C8 -1.571 -0.487 1.178 23.7 129.3 -98.6
C9 -1.576 0.904 1.637 27.5 -85.9 213.6
O10 -0.331 0.180 1.447 -55.1 -3.7 16.2
H11 3.806 0.939 -0.298 -30.8 -57.8 -41.4
H12 3.459 -0.664 -1.100 45.8 -70.2 -99.4
H13 2.944 -0.385 0.567 26.2 37.3 -103.9
H14 -0.163 1.447 -2.069 4.3 13.6 -14.4
H15 -2.876 -1.058 -0.355 -182.9 -15.8 -22.0
H16 -1.288 -1.734 -0.573 -45.1 92.2 34.9
H17 -1.845 -1.225 1.882 -12.4 -79.9 55.3
H18 -1.720 1.679 0.953 -25.1 98.6 -95.9
H19 -1.833 1.142 2.710 37.6 -37.0 -126.5